Distorted molecules, calculated positions (Å), displacements from the relaxed shape (Å), forces (eV/Å, ±0.009) and work on the way back, half of force times distance (eV). Atoms in the order of the SMILES, hydrogens last

## C=CCO[P@@](=O)(O)OP(=O)(O)O

atom x y z dx dy dz Fx Fy Fz work
C1 -0.238 2.440 -1.127 0.047 -0.013 0.034 -1.480 0.663 -7.004 0.158
C2 -0.010 1.674 -2.355 0.041 -0.038 -0.116 -0.441 4.278 10.920 0.724
C3 0.797 0.546 -2.284 0.025 0.078 -0.012 1.968 -3.669 -0.805 0.114
O4 1.292 0.028 -0.984 -0.056 -0.137 0.002 1.855 2.754 -1.642 0.242
P5 0.725 -1.043 -0.091 -0.007 -0.127 -0.027 3.554 4.943 7.817 0.432
O6 -0.093 -1.987 -0.660 0.122 -0.136 0.014 -4.194 -5.796 -3.261 -0.115
O7 1.974 -1.564 0.913 -0.017 -0.063 0.270 6.307 6.531 -22.967 3.360
O8 -0.178 -0.143 0.969 -0.158 -0.050 -0.132 0.392 -1.396 0.605 0.036
P9 -0.917 -1.073 2.263 -0.170 -0.080 0.045 8.021 -4.168 -8.531 0.707
O10 0.209 -1.872 2.709 -0.020 0.021 -0.122 -0.572 -1.702 0.928 0.069
O11 -2.049 -1.582 1.400 -0.077 0.023 -0.082 -1.159 -1.781 -0.348 -0.038
O12 -1.304 -0.087 3.139 0.118 -0.131 -0.030 -4.497 8.956 9.076 0.988
H13 0.098 2.088 -0.235 -0.024 -0.104 -0.040 1.080 -0.714 2.352 0.023
H14 -0.803 3.449 -1.212 0.094 0.109 0.014 0.925 -2.092 0.321 0.068
H15 -0.518 1.902 -3.149 -0.049 -0.091 0.049 -2.280 1.276 -4.709 0.118
H16 1.614 0.830 -3.009 -0.005 0.248 -0.063 0.079 -1.359 1.151 0.205
H17 0.247 -0.323 -2.584 0.070 0.061 0.018 -0.104 -0.485 -1.194 0.029
H18 1.701 -1.748 1.599 -0.038 0.140 0.096 -8.056 -5.339 19.835 -0.731
H19 -1.489 -2.030 0.707 0.204 -0.090 0.100 -1.102 -0.013 -0.431 0.133
H20 -1.057 0.182 4.068 -0.103 0.068 0.061 -0.296 -0.886 -2.113 0.079

Sum of the work: 6.600 eV. Energy above the relaxed shape: 6.201 eV

## C=CCC[SiH2]C(C)(C)C

atom x y z dx dy dz Fx Fy Fz work
C1 3.042 -2.489 1.163 0.013 0.031 0.000 1.508 -2.067 1.204 0.022
C2 2.982 -2.412 -0.158 -0.016 -0.070 -0.002 1.554 0.138 0.683 0.018
C3 2.080 -1.579 -0.862 0.057 -0.097 0.045 -2.563 2.766 -2.603 0.266
C4 1.045 -0.791 -0.020 0.063 -0.025 0.029 -1.246 -0.570 -3.982 0.090
Si5 -0.230 0.282 -1.038 -0.040 -0.004 0.022 1.480 -0.078 -0.585 0.036
C6 -1.508 1.133 0.047 -0.029 -0.028 0.046 0.868 1.528 -1.191 0.061
C7 -2.359 2.058 -0.902 0.025 0.059 0.004 -3.659 -4.157 0.641 0.167
C8 -0.714 2.096 0.942 0.075 0.013 -0.068 -2.597 -1.934 3.625 0.233
C9 -2.345 0.124 0.811 -0.015 -0.010 0.060 -0.930 1.112 -5.325 0.158
H10 3.812 -3.225 1.595 0.042 -0.064 -0.024 -1.272 1.467 -0.377 0.069
H11 2.347 -1.990 1.840 0.026 0.046 0.018 0.247 -0.251 -0.296 0.005
H12 3.745 -2.801 -0.812 0.010 0.053 -0.045 0.235 -0.769 0.282 0.026
H13 1.607 -2.175 -1.686 0.086 -0.068 -0.034 -0.098 0.342 0.742 0.028
H14 2.558 -0.771 -1.472 -0.033 -0.023 0.015 0.435 -0.738 0.425 -0.004
H15 0.443 -1.478 0.463 0.042 0.020 -0.055 -1.246 -1.434 1.522 0.082
H16 1.495 -0.163 0.640 0.013 -0.033 -0.047 1.438 1.681 2.058 0.067
H17 -0.910 -0.545 -2.076 -0.026 0.030 -0.026 0.062 -0.028 0.173 0.003
H18 0.591 1.347 -1.821 0.001 0.044 -0.013 -0.633 -0.632 0.580 0.018
H19 -2.987 1.338 -1.636 -0.082 -0.041 0.002 1.599 1.613 1.136 0.097
H20 -3.209 2.520 -0.344 -0.068 0.006 -0.038 0.808 -0.005 -0.039 0.027
H21 -1.847 2.779 -1.433 -0.030 0.022 0.015 1.251 1.324 -1.085 0.012
H22 -1.476 2.596 1.632 0.062 -0.014 0.025 0.886 -0.063 -1.008 -0.015
H23 -0.150 2.787 0.435 0.022 -0.046 -0.078 1.263 1.643 -1.197 -0.023
H24 -0.102 1.558 1.702 0.050 0.033 0.003 0.030 0.177 -0.730 -0.003
H25 -2.824 -0.534 0.043 0.016 0.010 -0.021 0.187 0.283 0.866 0.006
H26 -3.060 0.602 1.349 0.034 -0.042 0.005 -2.400 1.458 1.547 0.068
H27 -1.799 -0.400 1.436 -0.069 0.069 0.001 2.789 -2.805 2.932 0.192

Sum of the work: 1.707 eV. Energy above the relaxed shape: 1.671 eV